Computed tautomeric equilibria (isolated molecules, 298.15 K, ±0.02 eV)

tautomer A: tautomer B; ΔH (A to B) (eV); ΔG (A to B) (eV)
- COc1ccc(C(O)C(C)=O)cc1: C=C(O)C(O)c1ccc(OC)cc1; 0.597; 0.624
- COc1ccc(C(O)C(C)=O)cc1: COc1ccc(C(O)=C(C)O)cc1; 0.346; 0.361
- COc1ccc(C(O)C(C)=O)cc1: COc1ccc(C(=O)C(C)O)cc1; -0.080; -0.047